Proton affinities, computed (gas phase, 298.15 K, ±0.5 kcal/mol)

CC(=O)NCC(N)=O:

| ion formed | atom | proton affinity (kcal/mol) |
| --- | --- | --- |
| CC(=[OH+])NCC(N)=O | O | 219.2 |
| CC(=O)NCC(N)=[OH+] | O | 219.2 |

CC(C)(C)CC(N)=O:

| ion formed | atom | proton affinity (kcal/mol) |
| --- | --- | --- |
| CC(C)(C)CC(N)=[OH+] | O | 213.1 |